Reaction thermochemistry (computed, isolated molecules, 298.15 K, ±0.9 kcal/mol)

reaction,heat of reaction (kcal/mol)
CC(=O)C1CCCc2c1nnc1nn[nH]c21 + C#N ⇌ CC(O)(C#N)C1CCCc2c1nnc1nn[nH]c21,-12.7
CC(=O)C1CCCc2c1nnc1nn[nH]c21 + CO ⇌ COC(C)(O)C1CCCc2c1nnc1nn[nH]c21,-11.8